**Conformers (calculated, isolated molecules, atoms numbered as in the SMILES, hydrogens last, from a machine-learned potential, ±0.004 eV)**

C=C[C@@H](S/C=C/[S@@](C)=O)[C@@H]1CO1

| conformer | shape | relative energy (eV) |
| --- | --- | --- |
| 1 | C1-C2-C3-S4 -124°; C2-C3-S4-C5 60°; C3-S4-C5-C6 161°; C5-C6-S7-C8 -115°; C2-C3-C10-C11 144° | 0.000 |
| 2 | C1-C2-C3-S4 -126°; C2-C3-S4-C5 -162°; C3-S4-C5-C6 -167°; C5-C6-S7-C8 -121°; C2-C3-C10-C11 144° | 0.002 |
| 3 | C1-C2-C3-S4 110°; C2-C3-S4-C5 -69°; C3-S4-C5-C6 164°; C5-C6-S7-C8 -117°; C2-C3-C10-C11 27° | 0.011 |
| 4 | C1-C2-C3-S4 118°; C2-C3-S4-C5 -176°; C3-S4-C5-C6 -174°; C5-C6-S7-C8 -119°; C2-C3-C10-C11 143° | 0.019 |
| 5 | C1-C2-C3-S4 121°; C2-C3-S4-C5 -165°; C3-S4-C5-C6 -169°; C5-C6-S7-C8 -112°; C2-C3-C10-C11 -88° | 0.067 |

C=C[C@@H](S/C=C/[S@](C)=O)[C@@H]1CO1

| conformer | shape | relative energy (eV) |
| --- | --- | --- |
| 1 | C1-C2-C3-S4 -126°; C2-C3-S4-C5 -166°; C3-S4-C5-C6 -163°; C5-C6-S7-C8 115°; C2-C3-C10-C11 144° | 0.000 |
| 2 | C1-C2-C3-S4 119°; C2-C3-S4-C5 -174°; C3-S4-C5-C6 -161°; C5-C6-S7-C8 114°; C2-C3-C10-C11 144° | 0.017 |
| 3 | C1-C2-C3-S4 115°; C2-C3-S4-C5 -60°; C3-S4-C5-C6 -169°; C5-C6-S7-C8 116°; C2-C3-C10-C11 150° | 0.020 |
| 4 | C1-C2-C3-S4 113°; C2-C3-S4-C5 -63°; C3-S4-C5-C6 180°; C5-C6-S7-C8 114°; C2-C3-C10-C11 149° | 0.027 |
| 5 | C1-C2-C3-S4 113°; C2-C3-S4-C5 61°; C3-S4-C5-C6 -166°; C5-C6-S7-C8 114°; C2-C3-C10-C11 27° | 0.056 |

C=C[C@@H](S/C=C\[S@@](C)=O)[C@@H]1CO1

| conformer | shape | relative energy (eV) |
| --- | --- | --- |
| 1 | C1-C2-C3-S4 -125°; C2-C3-S4-C5 58°; C3-S4-C5-C6 158°; C5-C6-S7-C8 98°; C2-C3-C10-C11 143° | 0.000 |
| 2 | C1-C2-C3-S4 114°; C2-C3-S4-C5 72°; C3-S4-C5-C6 175°; C5-C6-S7-C8 99°; C2-C3-C10-C11 31° | 0.025 |
| 3 | C1-C2-C3-S4 114°; C2-C3-S4-C5 69°; C3-S4-C5-C6 -176°; C5-C6-S7-C8 94°; C2-C3-C10-C11 30° | 0.025 |
| 4 | C1-C2-C3-S4 121°; C2-C3-S4-C5 -57°; C3-S4-C5-C6 173°; C5-C6-S7-C8 105°; C2-C3-C10-C11 152° | 0.028 |
| 5 | C1-C2-C3-S4 115°; C2-C3-S4-C5 -65°; C3-S4-C5-C6 175°; C5-C6-S7-C8 98°; C2-C3-C10-C11 28° | 0.035 |

C=C[C@@H](S/C=C\[S@@](C)=O)[C@H]1CO1

| conformer | shape | relative energy (eV) |
| --- | --- | --- |
| 1 | C1-C2-C3-S4 115°; C2-C3-S4-C5 -178°; C3-S4-C5-C6 173°; C5-C6-S7-C8 100°; C2-C3-C10-C11 88° | 0.000 |
| 2 | C1-C2-C3-S4 120°; C2-C3-S4-C5 -59°; C3-S4-C5-C6 171°; C5-C6-S7-C8 97°; C2-C3-C10-C11 94° | 0.018 |
| 3 | C1-C2-C3-S4 -1°; C2-C3-S4-C5 -74°; C3-S4-C5-C6 163°; C5-C6-S7-C8 104°; C2-C3-C10-C11 -34° | 0.033 |
| 4 | C1-C2-C3-S4 111°; C2-C3-S4-C5 59°; C3-S4-C5-C6 -175°; C5-C6-S7-C8 92°; C2-C3-C10-C11 -145° | 0.055 |
| 5 | C1-C2-C3-S4 115°; C2-C3-S4-C5 -76°; C3-S4-C5-C6 157°; C5-C6-S7-C8 92°; C2-C3-C10-C11 -158° | 0.064 |

CN(C)CC(=O)C[C@@H](O)c1ccc(Cl)cc1

| conformer | shape | relative energy (eV) |
| --- | --- | --- |
| 1 | C1-N2-C4-C5 -69°; N2-C4-C5-O6 109°; C4-C5-C7-C8 67°; C5-C7-C8-O9 -74°; C7-C8-O9-H28 67°; hydrogen bond O9-H···N2 1.84 Å | 0.000 |
| 2 | C1-N2-C4-C5 74°; N2-C4-C5-O6 -96°; C4-C5-C7-C8 -83°; C5-C7-C8-O9 71°; C7-C8-O9-H28 -56°; hydrogen bond O9-H···N2 1.82 Å | 0.019 |
| 3 | C1-N2-C4-C5 -69°; N2-C4-C5-O6 138°; C4-C5-C7-C8 170°; C5-C7-C8-O9 62°; C7-C8-O9-H28 -61°; hydrogen bond O9-H···O6 2.05 Å | 0.039 |
| 4 | C1-N2-C4-C5 -71°; N2-C4-C5-O6 140°; C4-C5-C7-C8 176°; C5-C7-C8-O9 61°; C7-C8-O9-H28 -62°; hydrogen bond O9-H···O6 2.06 Å | 0.039 |
| 5 | C1-N2-C4-C5 165°; N2-C4-C5-O6 154°; C4-C5-C7-C8 -104°; C5-C7-C8-O9 -66°; C7-C8-O9-H28 33°; hydrogen bond O9-H···O6 2.03 Å | 0.047 |

CON(C)C(=O)O

| conformer | shape | relative energy (eV) |
| --- | --- | --- |
| 1 | C1-O2-N3-C4 117°; O2-N3-C5-O6 -159°; N3-C5-O7-H14 176° | 0.000 |
| 2 | C1-O2-N3-C4 -101°; O2-N3-C5-O6 164°; N3-C5-O7-H14 11°; hydrogen bond O7-H···O2 1.90 Å | 0.015 |
| 3 | C1-O2-N3-C4 -128°; O2-N3-C5-O6 -20°; N3-C5-O7-H14 175° | 0.029 |
| 4 | C1-O2-N3-C4 144°; O2-N3-C5-O6 7°; N3-C5-O7-H14 -12° | 0.322 |